# Calculated conformers (isolated molecules, atoms numbered as in the SMILES, hydrogens last, ±0.1 kcal/mol)

## CS(=O)(=O)CC(N)=O

conformer: shape | ΔE (kcal/mol)
- 1: C1-S2-C5-C6 -58°; S2-C5-C6-N7 -56°; C5-C6-N7-H14 16°; hydrogen bond N7-H···O4 2.11 Å | 0.00
- 2: C1-S2-C5-C6 180°; S2-C5-C6-N7 -48°; C5-C6-N7-H14 175°; hydrogen bond N7-H···O3 2.08 Å | 1.58

## NC(=O)CC(F)F

- 1: H8-N1-C2-O3 -170°; N1-C2-C4-C5 -131°; C2-C4-C5-F6 -173° | 0.00
- 2: H8-N1-C2-O3 164°; N1-C2-C4-C5 93°; C2-C4-C5-F6 177° | 0.28
- 3: H8-N1-C2-O3 -7°; N1-C2-C4-C5 -179°; C2-C4-C5-F6 -61° | 4.96

## NC(=O)Cc1ccc(C(F)(F)F)cc1

- 1: H15-N1-C2-O3 -1°; N1-C2-C4-C5 -6°; C2-C4-C5-C6 88°; C7-C8-C9-F10 32° | 0.00
- 2: H15-N1-C2-O3 -9°; N1-C2-C4-C5 -93°; C2-C4-C5-C6 -58°; C7-C8-C9-F10 -51° | 0.59
- 3: H15-N1-C2-O3 -170°; N1-C2-C4-C5 -95°; C2-C4-C5-C6 117°; C7-C8-C9-F10 -145° | 0.61
- 4: H15-N1-C2-O3 169°; N1-C2-C4-C5 92°; C2-C4-C5-C6 -125°; C7-C8-C9-F10 -85° | 0.61
- 5: H15-N1-C2-O3 167°; N1-C2-C4-C5 82°; C2-C4-C5-C6 -119°; C7-C8-C9-F10 47° | 0.65

## NC(=O)Cc1ccc(Cl)cc1

- 1: H12-N1-C2-O3 -2°; N1-C2-C4-C5 -4°; C2-C4-C5-C6 -90° | 0.00
- 2: H12-N1-C2-O3 -11°; N1-C2-C4-C5 -74°; C2-C4-C5-C6 -56° | 0.76
- 3: H12-N1-C2-O3 -166°; N1-C2-C4-C5 -85°; C2-C4-C5-C6 120° | 0.76
- 4: H12-N1-C2-O3 166°; N1-C2-C4-C5 88°; C2-C4-C5-C6 56° | 0.77
- 5: H12-N1-C2-O3 10°; N1-C2-C4-C5 91°; C2-C4-C5-C6 -120° | 0.78